Distorted molecules, computed positions (Å) and forces (eV/Å, ±0.009). Atoms in the order of the SMILES, hydrogens last

## N#Cc1cccnc1Cc1ccccc1

Energy above the relaxed shape: 1.453 eV

25
positions, forces
N 2.238 -2.649 0.484 -0.050 -0.015 -0.020
C 1.304 -2.327 -0.123 0.172 0.096 0.065
C 0.159 -1.920 -0.879 0.911 -0.063 0.520
C -0.847 -2.838 -1.171 4.656 -0.417 2.717
C -1.778 -2.274 -1.854 -9.421 -7.451 -3.047
C -1.973 -1.082 -2.316 1.100 4.697 -0.777
N -1.012 -0.194 -2.047 0.373 1.139 -0.130
C 0.043 -0.596 -1.335 -0.033 0.081 -0.070
C 1.079 0.444 -1.006 0.005 0.015 0.021
C 0.756 1.121 0.308 0.055 -0.033 0.014
C -0.282 2.050 0.378 -0.038 0.013 -0.039
C -0.607 2.652 1.585 -0.005 0.012 0.037
C 0.100 2.331 2.740 0.001 0.001 0.000
C 1.134 1.405 2.678 0.011 -0.009 -0.027
C 1.462 0.802 1.467 -0.025 0.006 -0.009
H -0.762 -3.859 -0.827 -0.341 0.055 -0.203
H -2.744 -3.081 -2.157 2.657 2.241 0.827
H -2.807 -0.710 -2.895 -0.039 -0.369 0.089
H 1.076 1.174 -1.813 0.001 -0.011 0.006
H 2.067 -0.011 -0.951 0.000 0.002 0.003
H -0.836 2.292 -0.520 0.012 -0.007 0.010
H -1.411 3.374 1.627 0.001 0.000 -0.004
H -0.152 2.800 3.680 -0.002 0.004 0.004
H 1.690 1.150 3.569 0.003 0.000 0.016
H 2.263 0.076 1.424 -0.002 0.012 -0.001

Bond to hydrogen, length, relaxed length, force on H away from its neighbour:
C4–H16 1.081 1.081 -0.143
C5–H17 1.295 1.079 -3.573
C6–H18 1.081 1.081 -0.145
C9–H19 1.088 1.088 -0.012
C9–H20 1.089 1.089 -0.001
C11–H21 1.083 1.083 -0.016
C12–H22 1.081 1.081 -0.001
C13–H23 1.080 1.080 0.006
C14–H24 1.081 1.081 0.015
C15–H25 1.082 1.082 -0.009

## C=C(C)/C=C/OC(C)=O

Energy above the relaxed shape: 0.267 eV

19
positions, forces
C 0.755 -1.415 -2.960 -0.152 0.441 0.767
C 0.103 -1.188 -1.792 -0.322 -0.677 -0.674
C -1.096 -2.035 -1.373 0.328 0.713 -2.180
C 0.527 -0.125 -0.897 0.506 -0.342 -1.089
C -0.063 0.126 0.248 -0.802 0.262 1.667
O 0.419 1.146 1.058 0.376 -0.066 -0.886
C -0.210 1.402 2.220 0.364 -0.283 0.001
C 0.490 2.502 2.926 -3.135 1.476 1.639
O -1.148 0.777 2.609 -0.717 -0.237 0.302
H 0.447 -2.211 -3.633 0.147 0.242 0.116
H 1.603 -0.772 -3.212 -0.269 -0.381 -0.116
H -0.859 -2.563 -0.501 -0.019 -0.579 1.495
H -1.313 -2.775 -2.153 0.122 0.193 0.148
H -1.982 -1.406 -1.291 0.019 -0.087 0.411
H 1.378 0.459 -1.206 0.148 0.199 0.020
H -0.908 -0.411 0.675 0.240 0.165 -0.221
H -0.044 2.725 3.916 0.705 -0.464 -1.494
H 1.465 2.261 3.141 2.284 -0.571 0.253
H 0.443 3.414 2.339 0.178 -0.004 -0.160

Bond to hydrogen, length, relaxed length, force on H away from its neighbour:
C1–H10 1.087 1.080 -0.291
C1–H11 1.094 1.081 -0.406
C3–H12 1.047 1.092 1.533
C3–H13 1.097 1.087 -0.260
C3–H14 1.090 1.090 -0.035
C4–H15 1.077 1.083 0.219
C5–H16 1.088 1.078 -0.354
C8–H17 1.147 1.085 -1.708
C8–H18 1.027 1.087 2.355
C8–H19 1.086 1.089 0.075

## O=C(CCF)OC(=O)CCCO

Energy above the relaxed shape: 5.331 eV

23
positions, forces
O -0.626 1.739 -2.463 -2.004 12.323 -8.551
C -0.490 0.864 -1.857 1.967 -10.664 7.254
C 0.295 -0.433 -2.429 0.802 3.921 9.651
C 1.734 0.035 -2.557 -3.235 2.022 0.971
F 2.166 0.451 -1.312 0.332 -0.052 0.055
O -0.918 0.989 -0.467 0.557 -2.230 -0.437
C -1.522 -0.154 0.141 1.024 6.975 3.581
O -2.051 -0.981 -0.417 -2.268 -5.380 -4.045
C -1.730 0.157 1.610 5.881 -7.294 -0.529
C -0.261 0.375 2.268 -5.049 3.053 1.037
C 0.580 -0.844 2.060 1.258 5.237 8.862
O 0.962 -1.103 0.893 1.099 -2.527 -6.447
H -0.210 -0.529 -3.261 -2.428 -2.054 -4.067
H 0.207 -0.879 -1.343 0.270 -1.579 -3.115
H 1.826 0.840 -3.253 0.418 0.292 -0.442
H 2.085 -0.856 -2.808 3.336 -3.230 -1.230
H -2.351 0.865 1.753 -4.097 5.237 0.775
H -2.205 -0.836 2.016 0.975 1.864 -0.435
H 0.168 1.353 1.897 -0.237 -1.266 -0.047
H -0.677 0.725 3.358 1.966 -1.554 -1.878
H 0.133 -1.587 2.622 -0.763 -2.231 0.437
H 1.435 -0.426 2.757 -0.390 -1.568 -0.832
H 1.416 -0.371 0.513 0.584 0.709 -0.560

Bond to hydrogen, length, relaxed length, force on H away from its neighbour:
C3–H13 0.978 1.089 4.915
C3–H14 1.177 1.083 -2.295
C4–H15 1.068 1.088 0.544
C4–H16 0.990 1.088 4.402
C9–H17 0.953 1.091 6.680
C9–H18 1.173 1.088 -2.123
C10–H19 1.131 1.092 -1.170
C10–H20 1.218 1.091 -2.799
C11–H21 1.033 1.090 2.172
C11–H22 1.180 1.093 -1.330
O12–H23 0.941 0.962 1.059

## CO[C@@H]1CC[C@@H](c2ccccc2)C1=O

Energy above the relaxed shape: 0.341 eV

28
positions, forces
C -2.436 1.901 -2.789 -0.882 1.608 1.116
O -2.772 0.847 -1.906 0.733 -0.495 -0.183
C -1.630 0.096 -1.530 -1.288 0.069 1.301
C -2.029 -1.290 -0.973 0.132 1.399 0.114
C -0.810 -1.650 -0.143 1.352 1.018 -0.870
C -0.430 -0.346 0.632 0.055 -0.655 -1.337
C 0.971 -0.236 1.173 -0.135 0.241 -0.070
C 1.885 -1.284 1.070 0.081 0.394 0.573
C 3.155 -1.166 1.623 -0.371 0.554 -0.563
C 3.557 0.051 2.185 0.332 -2.387 -0.072
C 2.650 1.037 2.317 -1.000 2.046 0.225
C 1.363 0.940 1.817 -0.690 -0.343 -0.533
C -0.865 0.745 -0.356 0.718 1.764 -0.141
O -0.645 1.956 -0.247 -0.470 -2.096 -0.112
H -3.396 2.389 -3.044 0.565 -0.272 0.043
H -1.798 2.657 -2.272 -0.354 -0.597 -0.465
H -1.964 1.565 -3.685 0.419 -0.452 -0.647
H -0.945 -0.023 -2.343 0.566 -0.044 -0.776
H -2.903 -1.113 -0.324 0.213 -0.291 -0.289
H -2.265 -1.976 -1.772 -0.120 -0.253 -0.025
H 0.055 -1.923 -0.803 -0.745 0.222 0.333
H -0.974 -2.469 0.488 -0.221 -1.129 1.018
H -1.128 -0.246 1.431 -0.626 0.091 0.896
H 1.591 -2.202 0.621 -0.114 -0.550 -0.275
H 3.812 -2.002 1.536 0.480 -0.286 0.088
H 4.526 0.105 2.611 0.704 0.295 0.232
H 2.929 1.953 2.804 0.136 0.279 0.137
H 0.626 1.747 1.837 0.527 -0.125 0.287

Bond to hydrogen, length, relaxed length, force on H away from its neighbour:
C1–H15 1.107 1.085 -0.620
C1–H16 1.116 1.089 -0.822
C1–H17 1.067 1.094 0.871
C3–H18 1.070 1.101 0.957
C4–H19 1.103 1.091 -0.386
C4–H20 1.079 1.087 0.206
C5–H21 1.122 1.091 -0.824
C5–H22 1.047 1.088 1.532
C6–H23 1.066 1.097 1.090
C8–H24 1.063 1.081 0.622
C9–H25 1.067 1.082 0.513
C10–H26 1.060 1.081 0.752
C11–H27 1.074 1.080 0.335
C12–H28 1.093 1.080 -0.442